## Computed reaction enthalpies from bond strengths (isolated molecules, 298.15 K, bond dissociation enthalpies in kJ/mol, from a machine-learned potential, ±3 kJ/mol)

CC(=O)c1cccc2cc(C=O)[nH]c12 + chloromethane (CCl) -> methane (C) + O=Cc1cc2cccc(C(=O)CCl)c2[nH]1: ΔH 1.4 kJ/mol
  broken: H-C in CC(=O)c1cccc2cc(C=O)[nH]c12 404.7, C-Cl in chloromethane (CCl) 349.7
  formed: H-C in methane (C) 438.0, C-Cl in O=Cc1cc2cccc(C(=O)CCl)c2[nH]1 315.0

CC(=O)c1cccc2cc(CN)[nH]c12 + hydrogen ([H][H]) -> CC(=O)c1cccc2cc[nH]c12 + methylamine (CN): ΔH -16.2 kJ/mol
  broken: C-C in CC(=O)c1cccc2cc(CN)[nH]c12 435.1, H-H in hydrogen ([H][H]) 435.4
  formed: C-H in CC(=O)c1cccc2cc[nH]c12 498.9, C-H in methylamine (CN) 387.8

CC(=O)c1cccc2cc(S(C)(=O)=O)[nH]c12 + chloromethane (CCl) -> methane (C) + CC(=O)c1ccc(Cl)c2cc(S(C)(=O)=O)[nH]c12: ΔH -22.7 kJ/mol
  broken: H-C in CC(=O)c1cccc2cc(S(C)(=O)=O)[nH]c12 474.8, C-Cl in chloromethane (CCl) 349.7
  formed: H-C in methane (C) 438.0, C-Cl in CC(=O)c1ccc(Cl)c2cc(S(C)(=O)=O)[nH]c12 409.2